Calculated isomers of C9H12BNO3 (gas phase, 298.15 K, ±0.01 eV)

isomer: relative enthalpy (eV)
Cc1ccc(C/C(=N\O)B(O)O)cc1: 0.000
Cc1ccc(C/C(=N/O)B(O)O)cc1: 0.036